Computed reaction energies (gas phase, 298.15 K, machine-learned potential, ±3 kJ/mol)

reaction: type; reaction enthalpy (kJ/mol)
- C#CC1CCCC(N)N1 + C (methane) → C#C (acetylene) + CC1CCCC(N)N1: exchange of groups with methane; 18.4
- C#CC1CCCC(N)N1 + ClCl (chlorine) → C#CC1CCC(Cl)C(N)N1 + Cl (hydrogen chloride): chlorination of a saturated carbon; -134.7
- C#CC1CCCC(N)N1 + [H][H] (hydrogen) → C=CC1CCCC(N)N1: hydrogenation of the C#C bond to C=C; -175.8
- C#CC1CCCC(N)N1 + ClCl (chlorine) → C#CC1(Cl)CCCC(N)N1 + Cl (hydrogen chloride): chlorination of a saturated carbon; -140.9
- C#CC1CCCCN1 + ClCl (chlorine) → C#CC1CCC(Cl)CN1 + Cl (hydrogen chloride): chlorination of a saturated carbon; -133.5
- C#CC1CCCCN1 + [H][H] (hydrogen) → C=CC1CCCCN1: hydrogenation of the C#C bond to C=C; -174.1
- C#CC1CCCCN1 + ClCl (chlorine) → C#CC1(Cl)CCCCN1 + Cl (hydrogen chloride): chlorination of a saturated carbon; -140.4
- C#CC1CCCCN1 + C (methane) → C#C (acetylene) + CC1CCCCN1: exchange of groups with methane; 20.4
- C1CCC(C2CC2)NC1 + ClCl (chlorine) → ClC1CCC(C2CC2)NC1 + Cl (hydrogen chloride): chlorination of a saturated carbon; -129.2
- C1CCC(C2CC2)NC1 + [H][H] (hydrogen) → CC(C)C1CCCCN1: opening of the three-membered ring with hydrogen; -149.0
- C1CCC(C2CC2)NC1 + ClCl (chlorine) → ClC1CCCC(C2CC2)N1 + Cl (hydrogen chloride): chlorination of a saturated carbon; -155.9
- C1CCC(C2CC2)NC1 + [H][H] (hydrogen) → CCCC1CCCCN1: opening of the three-membered ring with hydrogen; -143.9
- C1CCNCC1 (piperidine) + ClCl (chlorine) → ClC1CCCNC1 + Cl (hydrogen chloride): chlorination of a saturated carbon; -135.0
- C1CCNCC1 (piperidine) + ClCl (chlorine) → ClC1CCCCN1 + Cl (hydrogen chloride): chlorination of a saturated carbon; -155.1
- C=CC1CCCC(F)N1 + O (water) → CC(O)C1CCCC(F)N1: addition of water to the C=C bond; -54.1
- C=CC1CCCC(F)N1 + O (water) → OCCC1CCCC(F)N1: addition of water to the C=C bond; -21.3
- C=CC1CCCC(F)N1 + [H][H] (hydrogen) → CCC1CCCC(F)N1: hydrogenation of the C=C bond; -126.6
- C=CC1CCCC(F)N1 + Cl (hydrogen chloride) → CC(Cl)C1CCCC(F)N1: addition of hydrogen chloride to the C=C bond; -73.4
- C=CC1CCCC(F)N1 + ClCl (chlorine) → C=CC1CCCC(F)(Cl)N1 + Cl (hydrogen chloride): chlorination of a saturated carbon; -135.9
- C=CC1CCCC(F)N1 + C (methane) → C=C (ethylene) + CC1CCCC(F)N1: exchange of groups with methane; 18.7
- C=CC1CCCC(F)N1 + C=CC=C (1,3-butadiene) → FC1CCCC(C2CC=CCC2)N1: Diels-Alder reaction with 1,3-butadiene; -155.4
- C=CC1CCCC(F)N1 + Br (hydrogen bromide) → FC1CCCC(CCBr)N1: addition of hydrogen bromide to the C=C bond; -69.6
- C=CC1CCCC(S)N1 + Br (hydrogen bromide) → SC1CCCC(CCBr)N1: addition of hydrogen bromide to the C=C bond; -70.8
- C=CC1CCCC(S)N1 + Cl (hydrogen chloride) → CC(Cl)C1CCCC(S)N1: addition of hydrogen chloride to the C=C bond; -75.6
- C=CC1CCCC(S)N1 + ClCl (chlorine) → C=CC1(Cl)CCCC(S)N1 + Cl (hydrogen chloride): chlorination of a saturated carbon; -151.2
- C=CC1CCCC(S)N1 + ClCl (chlorine) → C=CC1CCC(Cl)C(S)N1 + Cl (hydrogen chloride): chlorination of a saturated carbon; -121.0
- C=CC1CCCC(S)N1 + C=CC=C (1,3-butadiene) → SC1CCCC(C2CC=CCC2)N1: Diels-Alder reaction with 1,3-butadiene; -162.3
- C=CC1CCCC(S)N1 + O (water) → CC(O)C1CCCC(S)N1: addition of water to the C=C bond; -55.1
- C=CC1CCCC(S)N1 + [H][H] (hydrogen) → CCC1CCCC(S)N1: hydrogenation of the C=C bond; -127.4
- C=CC1CCCC(S)N1 + Cl (hydrogen chloride) → SC1CCCC(CCCl)N1: addition of hydrogen chloride to the C=C bond; -56.9
- CC(=O)C1CCCCN1 + C#N (hydrogen cyanide) → CC(O)(C#N)C1CCCCN1: addition of hydrogen cyanide to the carbonyl group; -61.7
- CC(=O)C1CCCCN1 + C (methane) → CC1CCCCN1 + CC=O (acetaldehyde): exchange of groups with methane; 33.3
- CC(=O)C1CCCCN1 + ClCl (chlorine) → CC(=O)C1CCC(Cl)CN1 + Cl (hydrogen chloride): chlorination of a saturated carbon; -132.3
- CC(=O)C1CCCCN1 + O (water) → CC(O)(O)C1CCCCN1: hydration of the carbonyl group; -39.3
- CC(=O)C1CCCCN1 + NO (hydroxylamine) → CC(=NO)C1CCCCN1 + O (water): oxime formation; -47.5
- CC(=O)C1CCCCN1 + [H][H] (hydrogen) → CC(O)C1CCCCN1: hydrogenation of the C=O bond; -62.1
- CC(=O)C1CCCCN1 + CN (methylamine) → CN=C(C)C1CCCCN1 + O (water): imine formation with methylamine; -1.9
- CC(=O)C1CCCCN1 + C (methane) → CC (ethane) + O=CC1CCCCN1: exchange of groups with methane; 44.1
- CC(C)C1CCCCN1 + ClCl (chlorine) → CC(C)C1CCCC(Cl)N1 + Cl (hydrogen chloride): chlorination of a saturated carbon; -155.5
- CC(C)C1CCCCN1 + C (methane) → CC (ethane) + CCC1CCCCN1: exchange of groups with methane; 13.0
- CC(C)C1CCCCN1 + C (methane) → CC1CCCCN1 + CCC (propane): exchange of groups with methane; 11.4
- CC(C)C1CCCCN1 + ClCl (chlorine) → CC(C)C1CCC(Cl)CN1 + Cl (hydrogen chloride): chlorination of a saturated carbon; -135.3